## Enthalpies of isomers (computed, isolated molecules, 298.15 K)

### C11H10Cl2O2 (±3 kJ/mol)

{"isomer": "O=C(/C=C/CCl)OCc1ccc(Cl)cc1", "enthalpy_above_the_lowest_of_these_kj_per_mol": 65.4}
{"isomer": "O=C(CCCl)C(=O)Cc1ccc(Cl)cc1", "enthalpy_above_the_lowest_of_these_kj_per_mol": 57.0}
{"isomer": "O=C(CCl)CCC(=O)c1ccc(Cl)cc1", "enthalpy_above_the_lowest_of_these_kj_per_mol": 35.0}
{"isomer": "O=C1OC[C@H](CCl)[C@H]1c1ccc(Cl)cc1", "enthalpy_above_the_lowest_of_these_kj_per_mol": 0.9}
{"isomer": "O=C1OC[C@H](c2ccc(Cl)cc2)[C@@H]1CCl", "enthalpy_above_the_lowest_of_these_kj_per_mol": 0.0}

### C8H12O4S (±1 kJ/mol)

{"isomer": "CS(=O)(=O)[C@H]1C[C@@H](C=O)CCC1=O", "enthalpy_above_the_lowest_of_these_kj_per_mol": 12.2}
{"isomer": "CS(=O)(=O)[C@H]1C[C@H](C=O)CCC1=O", "enthalpy_above_the_lowest_of_these_kj_per_mol": 0.0}

### C8H11O2P (±0.9 kJ/mol)

{"isomer": "C#CCC(=O)/C=C(/O)P(C)C", "enthalpy_above_the_lowest_of_these_kj_per_mol": 42.2}
{"isomer": "C#CCC(=O)/C=C(\\O)P(C)C", "enthalpy_above_the_lowest_of_these_kj_per_mol": 0.0}

### C12H13ClO2 (±1 kJ/mol)

{"isomer": "COc1ccc(/C=C\\C(=O)CCCl)cc1", "enthalpy_above_the_lowest_of_these_kj_per_mol": 20.9}
{"isomer": "COc1ccc(/C=C/C(=O)CCCl)cc1", "enthalpy_above_the_lowest_of_these_kj_per_mol": 0.0}